Proton affinities (calculated, isolated molecules, 298.15 K, machine-learned potential, ±2 kJ/mol)

COC(N)(CS)OC:

| ion formed | atom | proton affinity (kJ/mol) |
| --- | --- | --- |
| COC([NH3+])(CS)OC | N | 920.9 |
| COC(N)(C[SH2+])OC | S | 829.6 |

CN(C)CC(O)C#N:

| ion formed | atom | proton affinity (kJ/mol) |
| --- | --- | --- |
| C[NH+](C)CC(O)C#N | N | 926.2 |
| CN(C)CC(O)C#[NH+] | N | 797.1 |

O=C(O)c1cccc(CC(F)F)c1:

| ion formed | atom | proton affinity (kJ/mol) |
| --- | --- | --- |
| OC(=[OH+])c1cccc(CC(F)F)c1 | O | 825.8 |

CSCC(=O)N(C)CS(C)=O:

| ion formed | atom | proton affinity (kJ/mol) |
| --- | --- | --- |
| CSCC(=[OH+])N(C)CS(C)=O | O | 926.2 |
| CSCC(=O)N(C)CS(C)=[OH+] | O | 920.7 |
| C[SH+]CC(=O)N(C)CS(C)=O | S | 888.3 |

N#Cc1cccc(-c2ccccc2)n1:

| ion formed | atom | proton affinity (kJ/mol) |
| --- | --- | --- |
| N#Cc1cccc(-c2ccccc2)[nH+]1 | N | 904.6 |
| [NH+]#Cc1cccc(-c2ccccc2)n1 | N | 811.9 |

C=CCC(C=O)C(N)=O:

| ion formed | atom | proton affinity (kJ/mol) |
| --- | --- | --- |
| C=CCC(C=O)C(N)=[OH+] | O | 894.4 |

NC(=O)N1C=CC=CC1:

| ion formed | atom | proton affinity (kJ/mol) |
| --- | --- | --- |
| NC(=[OH+])N1C=CC=CC1 | O | 895.1 |

NC(=O)CNC(=O)C(N)c1ccc(F)cc1:

| ion formed | atom | proton affinity (kJ/mol) |
| --- | --- | --- |
| NC(=O)CNC(=O)C([NH3+])c1ccc(F)cc1 | N | 949.7 |
| NC(=O)CNC(=[OH+])C(N)c1ccc(F)cc1 | O | 941.3 |

OB(O)OCC1CCC1:

| ion formed | atom | proton affinity (kJ/mol) |
| --- | --- | --- |
| OB(O)[OH+]CC1CCC1 | O | 809.4 |
| OB([OH2+])OCC1CCC1 | O | 775.1 |

COc1ccnc(S)n1:

| ion formed | atom | proton affinity (kJ/mol) |
| --- | --- | --- |
| COc1cc[nH+]c(S)n1 | N | 925.0 |
| COc1ccnc(S)[nH+]1 | N | 897.3 |
| COc1ccnc([SH2+])n1 | S | 777.9 |
| C[OH+]c1ccnc(S)n1 | O | 740.9 |

BrCSc1c[nH]nn1:

| ion formed | atom | proton affinity (kJ/mol) |
| --- | --- | --- |
| BrCSc1c[nH]n[nH+]1 | N | 897.3 |
| BrCSc1c[nH][nH+]n1 | N | 836.9 |
| BrC[SH+]c1c[nH]nn1 | S | 788.9 |